## Reaction energies (calculated, gas phase, 298.15 K, from a machine-learned potential, ±3 kJ/mol)

| reaction | type | heat of reaction (kJ/mol) | ΔG (kJ/mol) | log10 K |
| --- | --- | --- | --- | --- |
| C=CC(C#CC)NC=CBr + C -> C#CC(C=C)NC=CBr + CC | exchange of groups with methane | 31 | 31 | -5.5 |
| C=CC(C#CC)NC=CBr + C -> C=CCNC=CBr + CC#CC | exchange of groups with methane | 8 | 4 | -0.6 |
| C=CC(C#CC)NC=CBr + [H][H] -> CC#CC(CC)NC=CBr | hydrogenation of the C=C bond | -121 | -85 | 14.9 |
| C=CC(C#CC)NC=CBr + [H][H] -> C=CC(C=CC)NC=CBr | hydrogenation of the C#C bond to C=C | -162 | -121 | 21.2 |
| C=CC(C#CC)NC=CBr + Cl -> CC#CC(NC=CBr)C(C)Cl | addition of hydrogen chloride to the C=C bond | -76 | -30 | 5.3 |
| C=CC(C#CC)NC=CBr + ClCl -> C=CC(Cl)(C#CC)NC=CBr + Cl | chlorination of a saturated carbon | -125 | -121 | 21.2 |
| C=CC(C#CC)NC=CBr + Br -> C=CC(C#CC)NC(Br)CBr | addition of hydrogen bromide to the C=C bond | -75 | -28 | 5.0 |
| C=CC(C#CC)NC=CBr + C=CC=C -> C=CC(C#CC)NC1CC=CCC1Br | Diels-Alder reaction with 1,3-butadiene | -161 | -97 | 17.0 |